Distorted molecules, computed positions (Å), displacements from the relaxed shape (Å), forces (eV/Å, ±0.009) and work on the way back, half of force times distance (eV). Atoms in the order of the SMILES, hydrogens last

# C[Si](C)(C)N(C(=O)O)[C@H]1CO1

atom	x (Å)	y (Å)	z (Å)	dx (Å)	dy (Å)	dz (Å)	Fx (eV/Å)	Fy (eV/Å)	Fz (eV/Å)	work (eV)
C1	2.035	0.933	0.155	-0.003	-0.067	0.039	-2.593	3.545	-1.935	0.153
Si2	0.914	-0.280	0.703	0.100	0.036	0.106	-5.284	-1.348	0.671	0.253
C3	0.334	-0.244	2.508	0.099	-0.152	0.164	-11.347	4.075	-6.679	1.419
C4	1.419	-1.869	0.252	-0.143	0.124	-0.064	2.233	-6.518	4.515	0.708
N5	-0.709	-0.255	-0.580	-0.135	-0.163	-0.071	20.181	16.567	-0.176	2.706
C6	-1.649	-0.839	-0.422	-0.095	0.198	0.073	-14.179	-12.247	-2.570	0.633
O7	-1.622	-1.890	0.151	-0.031	0.073	-0.136	-1.890	-3.162	4.315	0.380
O8	-2.542	-0.815	-1.513	-0.048	0.054	-0.058	-4.428	-2.104	2.728	0.030
C9	-0.615	0.966	-1.347	0.036	-0.058	0.053	-2.135	-0.227	-5.495	0.177
C10	-1.826	1.957	-1.401	-0.013	0.053	-0.013	1.419	-3.353	3.926	0.124
O11	-0.344	2.228	-0.987	0.232	-0.075	-0.202	-2.418	2.716	3.569	0.743
H12	2.879	0.834	0.732	-0.062	-0.044	0.014	2.225	0.244	1.074	0.067
H13	1.480	1.974	0.221	-0.167	-0.028	-0.061	1.651	-1.872	-0.013	0.111
H14	2.183	0.703	-0.905	-0.148	-0.214	0.026	0.465	0.259	0.138	0.060
H15	1.141	-0.275	2.955	0.074	-0.070	-0.086	7.077	-0.313	5.728	-0.027
H16	-0.676	-0.720	2.731	-0.153	0.114	0.138	2.192	-0.716	-0.016	0.210
H17	-0.304	0.893	2.501	-0.114	-0.009	0.018	2.633	-2.335	0.385	0.136
H18	0.765	-2.860	0.669	-0.083	-0.075	0.140	1.263	3.060	-1.689	0.285
H19	1.832	-2.016	-0.698	-0.073	0.084	0.015	0.263	-0.404	-1.528	0.038
H20	2.407	-2.177	1.016	-0.020	-0.055	0.046	-2.148	1.200	-1.928	0.056
H21	-3.243	-1.587	-1.069	-0.136	0.014	0.258	2.782	3.101	-2.247	0.457
H22	-0.004	0.989	-2.300	0.050	0.044	0.001	-1.005	-1.974	0.587	0.068
H23	-2.270	2.557	-2.103	-0.188	0.115	0.184	0.192	1.147	-2.428	0.175
H24	-2.713	1.724	-0.617	-0.104	0.034	0.071	2.852	0.661	-0.934	0.170

Sum of the work: 9.133 eV. Energy above the relaxed shape: 9.209 eV

# CO[C@](O)(CCCO)S(C)(=O)=O

atom	x (Å)	y (Å)	z (Å)	dx (Å)	dy (Å)	dz (Å)	Fx (eV/Å)	Fy (eV/Å)	Fz (eV/Å)	work (eV)
C1	0.106	2.377	-0.847	0.082	-0.194	0.053	-8.602	16.955	-4.829	2.125
O2	0.754	1.454	-0.505	-0.019	0.032	0.013	5.276	-11.912	3.285	0.219
C3	0.272	0.273	-1.053	-0.036	0.046	0.020	5.028	-2.791	-3.411	0.189
O4	0.391	0.272	-2.500	0.008	0.064	-0.045	-1.318	0.067	2.491	0.059
C5	-0.933	-0.343	-0.775	0.186	-0.196	-0.077	2.527	26.962	10.524	2.812
C6	-1.464	0.132	0.770	0.080	0.017	0.015	-5.016	-5.390	-1.807	0.260
C7	-1.848	-1.220	1.700	-0.020	-0.080	0.133	0.456	3.051	-4.035	0.395
O8	-0.665	-1.817	1.888	-0.004	0.039	-0.035	2.959	-2.725	0.880	0.074
S9	1.602	-1.044	-0.428	0.019	-0.040	0.097	12.163	14.842	-4.662	0.407
C10	2.191	-0.513	1.252	0.037	-0.020	0.193	-0.543	8.314	-7.524	0.819
O11	2.895	-0.915	-1.392	0.238	-0.066	0.078	-4.955	0.188	3.174	0.472
O12	1.101	-2.232	-0.375	0.154	0.059	0.022	-6.749	-13.936	0.991	0.920
H13	0.647	3.315	-0.410	0.073	-0.112	0.114	-0.882	-1.002	-1.175	0.043
H14	-0.085	2.643	-2.094	-0.022	0.009	-0.110	0.956	-1.074	3.191	0.191
H15	-1.009	2.662	-0.440	-0.038	0.107	0.012	1.993	-1.688	-0.397	0.131
H16	1.317	0.254	-2.600	-0.004	0.115	0.094	2.309	-0.069	-0.898	0.051
H17	-1.231	-1.035	-0.951	0.023	0.158	0.020	-8.251	-26.736	-6.321	2.270
H18	-1.762	0.160	-1.254	-0.019	-0.264	0.132	0.189	1.245	-0.945	0.229
H19	-2.504	0.567	0.738	-0.049	-0.149	-0.011	1.650	0.741	-0.384	0.094
H20	-0.653	0.616	1.082	0.135	-0.090	-0.194	2.362	2.466	2.352	0.180
H21	-2.294	-0.888	2.603	0.007	-0.029	0.097	-0.132	0.131	0.990	-0.046
H22	-2.574	-1.812	1.122	-0.047	-0.028	0.097	0.054	0.085	0.172	-0.006
H23	-0.245	-2.257	1.106	0.042	0.006	-0.027	-1.220	0.654	0.849	0.035
H24	2.518	0.541	1.034	-0.050	0.036	0.059	-0.223	-1.246	0.924	-0.010
H25	2.820	-1.172	1.354	-0.100	0.049	0.034	6.891	-6.445	1.745	0.473
H26	1.343	-0.667	1.608	0.017	-0.120	-0.154	-6.923	-0.685	4.822	0.389

Sum of the work: 12.775 eV. Energy above the relaxed shape: 11.752 eV